Conformers (computed, gas phase, atoms numbered as in the SMILES, hydrogens last, from a machine-learned potential, ±0.1 kcal/mol):

CC(=O)[C@@H](O)CC(F)(F)F

| conformer | shape | ΔE (kcal/mol) |
| --- | --- | --- |
| 1 | C1-C2-C4-O5 178°; C2-C4-O5-H15 -1°; C2-C4-C6-C7 164°; C4-C6-C7-F8 60°; hydrogen bond O5-H···O3 1.98 Å | 0.00 |
| 2 | C1-C2-C4-O5 -179°; C2-C4-O5-H15 -2°; C2-C4-C6-C7 -62°; C4-C6-C7-F8 -69°; hydrogen bond O5-H···O3 1.98 Å | 0.03 |
| 3 | C1-C2-C4-O5 22°; C2-C4-O5-H15 -178°; C2-C4-C6-C7 163°; C4-C6-C7-F8 -63° | 0.26 |
| 4 | C1-C2-C4-O5 -2°; C2-C4-O5-H15 85°; C2-C4-C6-C7 -70°; C4-C6-C7-F8 54° | 1.97 |

CC(=O)[C@@H](O)CC1CCC1

| conformer | shape | ΔE (kcal/mol) |
| --- | --- | --- |
| 1 | C1-C2-C4-O5 -179°; C2-C4-O5-H15 -2°; C2-C4-C6-C7 179°; C4-C6-C7-C8 -67°; hydrogen bond O5-H···O3 1.98 Å | 0.00 |
| 2 | C1-C2-C4-O5 172°; C2-C4-O5-H15 3°; C2-C4-C6-C7 -61°; C4-C6-C7-C8 78°; hydrogen bond O5-H···O3 1.98 Å | 0.44 |
| 3 | C1-C2-C4-O5 -180°; C2-C4-O5-H15 -3°; C2-C4-C6-C7 180°; C4-C6-C7-C8 73°; hydrogen bond O5-H···O3 1.97 Å | 0.69 |
| 4 | C1-C2-C4-O5 150°; C2-C4-O5-H15 25°; C2-C4-C6-C7 67°; C4-C6-C7-C8 62°; hydrogen bond O5-H···O3 2.08 Å | 2.37 |
| 5 | C1-C2-C4-O5 166°; C2-C4-O5-H15 10°; C2-C4-C6-C7 164°; C4-C6-C7-C8 44°; hydrogen bond O5-H···O3 1.98 Å | 2.48 |

CC(=O)[C@@H](O)CC=O

| conformer | shape | ΔE (kcal/mol) |
| --- | --- | --- |
| 1 | C1-C2-C4-O5 18°; C2-C4-O5-H13 66°; C2-C4-C6-C7 -66°; C4-C6-C7-O8 -5°; hydrogen bond O5-H···O8 2.12 Å | 0.00 |
| 2 | C1-C2-C4-O5 21°; C2-C4-O5-H13 -172°; C2-C4-C6-C7 176°; C4-C6-C7-O8 4°; hydrogen bond O5-H···O8 2.14 Å | 0.18 |
| 3 | C1-C2-C4-O5 -175°; C2-C4-O5-H13 -7°; C2-C4-C6-C7 -57°; C4-C6-C7-O8 108°; hydrogen bond O5-H···O3 1.98 Å | 0.76 |
| 4 | C1-C2-C4-O5 -179°; C2-C4-O5-H13 -3°; C2-C4-C6-C7 86°; C4-C6-C7-O8 1°; hydrogen bond O5-H···O3 1.95 Å | 0.80 |
| 5 | C1-C2-C4-O5 -180°; C2-C4-O5-H13 -1°; C2-C4-C6-C7 -177°; C4-C6-C7-O8 142°; hydrogen bond O5-H···O3 1.99 Å | 1.59 |